## Acidities of O=[N+]([O-])CNS(=O)(=O)CCO (calculated, gas phase, 298.15 K, ±2 kJ/mol)

ion formed: atom | deprotonation enthalpy (kJ/mol)
- O=[N+]([O-])C[N-]S(=O)(=O)CCO: N | 1351
- O=[N+]([O-])[CH-]NS(=O)(=O)CCO: C | 1397
- O=[N+]([O-])CNS(=O)(=O)[CH-]CO: C | 1463
- O=[N+]([O-])CNS(=O)(=O)CC[O-]: O | 1464